# Calculated conformers (gas phase, atoms numbered as in the SMILES, hydrogens last, ±0.4 kJ/mol)

## NCc1cccc(CC[C@@H]2CCCS2)c1C(=O)c1ccno1

conformer: shape, relative energy (kJ/mol)
- 1: H23-N1-C2-C3 -67°; N1-C2-C3-C4 127°; C6-C7-C8-C9 -71°; C7-C8-C9-C10 -178°; C8-C9-C10-C11 179°, 0.0
- 2: H23-N1-C2-C3 -56°; N1-C2-C3-C4 94°; C6-C7-C8-C9 67°; C7-C8-C9-C10 174°; C8-C9-C10-C11 60°; hydrogen bond N1-H···O17 2.29 Å, 8.0
- 3: H23-N1-C2-C3 78°; N1-C2-C3-C4 116°; C6-C7-C8-C9 78°; C7-C8-C9-C10 74°; C8-C9-C10-C11 -174°, 10.0
- 4: H23-N1-C2-C3 56°; N1-C2-C3-C4 -96°; C6-C7-C8-C9 95°; C7-C8-C9-C10 172°; C8-C9-C10-C11 -67°, 10.9
- 5: H23-N1-C2-C3 62°; N1-C2-C3-C4 -69°; C6-C7-C8-C9 -86°; C7-C8-C9-C10 -176°; C8-C9-C10-C11 63°, 13.6

## N/C=C/OP(=O)(O)O

- 1: H9-N1-C2-C3 15°; C2-C3-O4-P5 -126°; C3-O4-P5-O6 -47°; O4-P5-O7-H13 -147°; O4-P5-O8-H14 95°, 0.0
- 2: H9-N1-C2-C3 -146°; C2-C3-O4-P5 67°; C3-O4-P5-O6 -64°; O4-P5-O7-H13 -141°; O4-P5-O8-H14 120°, 0.6
- 3: H9-N1-C2-C3 141°; C2-C3-O4-P5 -171°; C3-O4-P5-O6 177°; O4-P5-O7-H13 -166°; O4-P5-O8-H14 98°, 6.5
- 4: H9-N1-C2-C3 -141°; C2-C3-O4-P5 180°; C3-O4-P5-O6 179°; O4-P5-O7-H13 -82°; O4-P5-O8-H14 108°, 7.3

## C[Si](C)(C)[C@@H]1CC[C@@H](CCO)C1

- 1: C1-Si2-C5-C6 -56°; C7-C8-C9-C10 179°; C8-C9-C10-O11 60°; C9-C10-O11-H32 179°, 0.0
- 2: C1-Si2-C5-C6 63°; C7-C8-C9-C10 -62°; C8-C9-C10-O11 -61°; C9-C10-O11-H32 -180°, 0.7
- 3: C1-Si2-C5-C6 -177°; C7-C8-C9-C10 -63°; C8-C9-C10-O11 -59°; C9-C10-O11-H32 -62°, 1.3
- 4: C1-Si2-C5-C6 64°; C7-C8-C9-C10 -179°; C8-C9-C10-O11 178°; C9-C10-O11-H32 179°, 1.7
- 5: C1-Si2-C5-C6 64°; C7-C8-C9-C10 -64°; C8-C9-C10-O11 -178°; C9-C10-O11-H32 -179°, 2.0

## C[Si](C)(C)[C@@H]1CC[C@H](CCO)C1

- 1: C1-Si2-C5-C6 -60°; C7-C8-C9-C10 62°; C8-C9-C10-O11 61°; C9-C10-O11-H32 180°, 0.0
- 2: C1-Si2-C5-C6 59°; C7-C8-C9-C10 -180°; C8-C9-C10-O11 -59°; C9-C10-O11-H32 -61°, 0.5
- 3: C1-Si2-C5-C6 60°; C7-C8-C9-C10 63°; C8-C9-C10-O11 59°; C9-C10-O11-H32 61°, 0.6
- 4: C1-Si2-C5-C6 -59°; C7-C8-C9-C10 -178°; C8-C9-C10-O11 -62°; C9-C10-O11-H32 64°, 1.0
- 5: C1-Si2-C5-C6 179°; C7-C8-C9-C10 180°; C8-C9-C10-O11 -180°; C9-C10-O11-H32 58°, 1.0

## C=Cc1nnnc2c1C[C@@H](C(N)=O)C[C@@H]2[Si](C)(C)C

- 1: C1-C2-C3-N4 4°; C9-C10-C11-N12 -173°; C10-C11-N12-H26 175°; C14-C15-Si16-C17 156°, 0.0
- 2: C1-C2-C3-N4 -2°; C9-C10-C11-N12 112°; C10-C11-N12-H26 6°; C14-C15-Si16-C17 146°, 2.2
- 3: C1-C2-C3-N4 7°; C9-C10-C11-N12 3°; C10-C11-N12-H26 174°; C14-C15-Si16-C17 36°, 2.8
- 4: C1-C2-C3-N4 -2°; C9-C10-C11-N12 -7°; C10-C11-N12-H26 -2°; C14-C15-Si16-C17 -93°, 5.0

## C=C[C@@H](CC)N/C=C/CN

- 1: C1-C2-C3-C4 117°; C2-C3-C4-C5 -62°; C2-C3-N6-C7 66°; C3-N6-C7-C8 15°; C7-C8-C9-N10 -118°, 0.0
- 2: C1-C2-C3-C4 118°; C2-C3-C4-C5 -172°; C2-C3-N6-C7 68°; C3-N6-C7-C8 15°; C7-C8-C9-N10 -118°, 0.5
- 3: C1-C2-C3-C4 121°; C2-C3-C4-C5 -63°; C2-C3-N6-C7 61°; C3-N6-C7-C8 -147°; C7-C8-C9-N10 -122°, 1.1
- 4: C1-C2-C3-C4 120°; C2-C3-C4-C5 -173°; C2-C3-N6-C7 64°; C3-N6-C7-C8 -146°; C7-C8-C9-N10 -121°, 1.6
- 5: C1-C2-C3-C4 111°; C2-C3-C4-C5 -71°; C2-C3-N6-C7 168°; C3-N6-C7-C8 -14°; C7-C8-C9-N10 -121°, 2.6